## Geometry of CCNC(=O)NCC(F)(F)F, C5H9F3N2O (computed, isolated molecules, Å, at the energy minimum)

Rotational constants (GHz): 3.013, 0.469, 0.460

20
CCNC(=O)NCC(F)(F)F
N 0.778 1.005 -0.433
N 0.195 -0.635 1.087
F -0.989 -0.378 3.662
C -1.691 -0.884 2.631
C -0.080 -0.014 -0.122
C -0.773 -1.547 1.629
H 0.749 -0.120 1.751
H 2.447 0.499 -2.574
O -1.000 -0.358 -0.839
H -0.304 1.725 -2.023
H 1.354 1.143 -3.800
C 1.399 0.676 -2.816
F -2.386 0.120 2.103
H -1.378 -1.924 0.810
F -2.557 -1.768 3.134
H 1.667 1.010 0.036
H 0.885 -0.281 -2.866
H 1.227 2.540 -1.733
H -0.286 -2.377 2.138
C 0.742 1.566 -1.775